Computed conformers of CCO[C@@H]1S[C@H](NC)[C@H]1C (isolated molecules, atoms numbered as in the SMILES, hydrogens last, ±0.004 eV)

conformer: shape, ΔE (eV)
- 1: C1-C2-O3-C4 179°; C2-O3-C4-S5 -72°; S5-C6-N7-C8 67°, 0.000
- 2: C1-C2-O3-C4 -180°; C2-O3-C4-S5 -71°; S5-C6-N7-C8 67°, 0.003
- 3: C1-C2-O3-C4 180°; C2-O3-C4-S5 -72°; S5-C6-N7-C8 67°, 0.005
- 4: C1-C2-O3-C4 -71°; C2-O3-C4-S5 -68°; S5-C6-N7-C8 67°, 0.054
- 5: C1-C2-O3-C4 -178°; C2-O3-C4-S5 -70°; S5-C6-N7-C8 -45°, 0.077